## Isomers (computed, gas phase, 298.15 K)

### C7H13NO2 (±0.8 kJ/mol)

isomer,ΔH relative to the lowest isomer listed (kJ/mol)
CN(C)C/C(O)=C\[C@H]1CO1,6.8
CN(C)C/C(O)=C/[C@H]1CO1,0.0

### C14H30N2SSi (±3 kJ/mol)

isomer,ΔH relative to the lowest isomer listed (kJ/mol)
C[Si](C)(C)[C@]1(S[C@@H]2CCCNC2)CCCNCC1,35.0
C[Si](C)(C)[C@H](CC[C@H]1CCCCN1)[C@H]1CSCN1,0.0

### C7H12N2O (±0.8 kJ/mol)

isomer,ΔH relative to the lowest isomer listed (kJ/mol)
C1NC[C@H]2OC[C@@]23NC[C@H]13,303.7
C1NC[C@H]2OC[C@@]23NC[C@@H]13,68.1
C1NC[C@H]2OC[C@]23NC[C@@H]13,57.9
C1NC[C@H]2OC[C@]23NC[C@H]13,0.0

### C7H10F2O (±0.8 kJ/mol)

isomer,ΔH relative to the lowest isomer listed (kJ/mol)
CCCC(=O)/C=C\C(F)F,6.9
CCCC(=O)/C=C/C(F)F,0.0

### C7H10N2 (±1.7 kJ/mol)

isomer,ΔH relative to the lowest isomer listed (kJ/mol)
C=C(C)N1C[C@H]1CC#N,156.0
C=Cc1c[nH]c(CC)n1,6.9
CNc1cncc(C)c1,0.0

### C10H11N3O (±3 kJ/mol)

isomer,ΔH relative to the lowest isomer listed (kJ/mol)
N#CCCC(=N)OCc1ccncc1,92.0
N#CCC(=N)OCc1ccc(N)cc1,61.8
N#CCNC(=O)NCc1ccccc1,0.0

### C8H16NOP (±0.9 kJ/mol)

isomer,ΔH relative to the lowest isomer listed (kJ/mol)
C=C[C@H](N/C=C/CO)P(C)C,1.1
C=C[C@H](N/C=C\CO)P(C)C,0.0

### C11H17F (±0.9 kJ/mol)

isomer,ΔH relative to the lowest isomer listed (kJ/mol)
C=C[C@H]1CC[C@H]2C[C@@H](F)C[C@@H]2C1,7.3
C=C[C@H]1CC[C@H]2C[C@H](F)C[C@@H]2C1,7.0
C=C[C@H]1CC[C@H]2C[C@H](F)C[C@H]2C1,2.6
C=C[C@H]1CC[C@@H]2C[C@H](F)C[C@H]2C1,0.0